Electron affinities of radicals, calculated (isolated molecules, 298.15 K, machine-learned potential, ±0.5 kcal/mol)

{"radical": "[NH]Cc1ccc(CN)o1", "anion": "[NH-]Cc1ccc(CN)o1", "electron_affinity_kcal_per_mol": 23.8}
{"radical": "N#Cc1ccc(C[NH])o1", "anion": "N#Cc1ccc(C[NH-])o1", "electron_affinity_kcal_per_mol": 33.8}
{"radical": "[NH]c1ccc(C(N)=O)o1", "anion": "[NH-]c1ccc(C(N)=O)o1", "electron_affinity_kcal_per_mol": 45.3}
{"radical": "Fc1ccc([S])o1", "anion": "Fc1ccc([S-])o1", "electron_affinity_kcal_per_mol": 51.7}
{"radical": "NC(=O)c1ccc([O])o1", "anion": "NC(=O)c1ccc([O-])o1", "electron_affinity_kcal_per_mol": 55.5}
{"radical": "[NH]C(=O)c1ccc(N)o1", "anion": "[NH-]C(=O)c1ccc(N)o1", "electron_affinity_kcal_per_mol": 66.0}